Isomers (calculated, gas phase, 298.15 K)

C6H5N3 (±0.4 kcal/mol)

isomer,relative enthalpy (kcal/mol)
c1cnc2nc[nH]c2c1,0.0
c1cc2[nH]cnc2cn1,0.6
c1cnc2n[nH]cc2c1,19.1
c1ccc2[nH]nnc2c1,21.8
c1cc2[nH]ccc2nn1,27.6

C16H22O (±0.3 kcal/mol)

isomer,relative enthalpy (kcal/mol)
C=C(CO/C=C/C(C)(C)C)c1ccc(C)cc1,0.0
C=C(CO/C=C\C(C)(C)C)c1ccc(C)cc1,0.6

C13H13Cl (±0.6 kcal/mol)

isomer,relative enthalpy (kcal/mol)
CC(C)c1cccc2ccc(Cl)cc12,0.0
Cl/C=C/C=C/C=C/Cc1ccccc1,41.7

C6H13NO2 (±0.4 kcal/mol)

isomer,relative enthalpy (kcal/mol)
CC(=O)NCC(C)(C)O,0.0
CC(=O)NC(C)(C)CO,2.9
CC(=O)OC(C)(C)CN,6.1